# Conformers, calculated (isolated molecules, atoms numbered as in the SMILES, hydrogens last, ±0.1 kcal/mol)

## N[C@@H]1CCC[C@]2(C#Cc3ncc(Br)o3)OCN[C@@H]12

| conformer | shape | relative energy (kcal/mol) |
| --- | --- | --- |
| 1 | H19-N1-C2-C3 -57°; N1 on C2 equatorial; C7 on C6 axial; O15 on C6 equatorial; N17 on C18 equatorial | 0.00 |
| 2 | H19-N1-C2-C3 42°; N1 on C2 equatorial; C7 on C6 axial; O15 on C6 equatorial; N17 on C18 equatorial | 1.62 |
| 3 | H19-N1-C2-C3 173° | 1.71 |
| 4 | H19-N1-C2-C3 58° | 2.90 |
| 5 | H19-N1-C2-C3 -60° | 4.35 |

## N[C@@H]1CCC[C@]2(C#Cc3ncc(Br)o3)OCN[C@H]12

| conformer | shape | relative energy (kcal/mol) |
| --- | --- | --- |
| 1 | H19-N1-C2-C3 -176°; N1 on C2 axial; C7 on C6 equatorial; O15 on C6 axial; N17 on C18 equatorial | 0.00 |
| 2 | H19-N1-C2-C3 79°; N1 on C2 equatorial; C7 on C6 axial; O15 on C6 equatorial; N17 on C18 axial | 0.02 |
| 3 | H19-N1-C2-C3 -166°; N1 on C2 equatorial; C7 on C6 axial; O15 on C6 equatorial; N17 on C18 axial | 0.16 |
| 4 | H19-N1-C2-C3 -47°; N1 on C2 equatorial; C7 on C6 axial; O15 on C6 equatorial; N17 on C18 axial | 0.26 |
| 5 | H19-N1-C2-C3 -60°; N1 on C2 axial; C7 on C6 equatorial; O15 on C6 axial; N17 on C18 equatorial | 0.62 |

## C#C[C@@H](Cl)CC#CC

| conformer | shape | relative energy (kcal/mol) |
| --- | --- | --- |
| 1 | C2-C3-C5-C6 65° | 0.00 |
| 2 | C2-C3-C5-C6 174° | 0.25 |
| 3 | C2-C3-C5-C6 -59° | 0.92 |

## C[Si](C)(C)c1ccccc1C(=O)OC(F)F

| conformer | shape | relative energy (kcal/mol) |
| --- | --- | --- |
| 1 | C1-Si2-C5-C6 116°; C9-C10-C11-O12 178°; C10-C11-O13-C14 180°; C11-O13-C14-F15 157° | 0.00 |
| 2 | C1-Si2-C5-C6 -135°; C9-C10-C11-O12 30°; C10-C11-O13-C14 -179°; C11-O13-C14-F15 -84° | 2.11 |
| 3 | C1-Si2-C5-C6 105°; C9-C10-C11-O12 24°; C10-C11-O13-C14 176°; C11-O13-C14-F15 121° | 2.35 |
| 4 | C1-Si2-C5-C6 13°; C9-C10-C11-O12 -26°; C10-C11-O13-C14 -180°; C11-O13-C14-F15 -59° | 5.51 |

## Nc1ccc2ccc(C(=O)O)nc2c1

| conformer | shape | relative energy (kcal/mol) |
| --- | --- | --- |
| 1 | H15-N1-C2-C3 -162°; C7-C8-C9-O10 0°; C8-C9-O11-H21 0°; hydrogen bond O11-H···N12 1.97 Å | 0.00 |
| 2 | H15-N1-C2-C3 -29°; C7-C8-C9-O10 0°; C8-C9-O11-H21 180° | 4.21 |
| 3 | H15-N1-C2-C3 161°; C7-C8-C9-O10 -179°; C8-C9-O11-H21 180° | 5.66 |

## OO[C@@H]1C[C@@H](c2ccccc2)CO1

| conformer | shape | relative energy (kcal/mol) |
| --- | --- | --- |
| 1 | H14-O1-O2-C3 -66°; O1-O2-C3-C4 -179°; C4-C5-C6-C7 -112° | 0.00 |
| 2 | H14-O1-O2-C3 -69°; O1-O2-C3-C4 180°; C4-C5-C6-C7 162° | 0.89 |
| 3 | H14-O1-O2-C3 85°; O1-O2-C3-C4 55°; C4-C5-C6-C7 59° | 1.05 |
| 4 | H14-O1-O2-C3 88°; O1-O2-C3-C4 54°; C4-C5-C6-C7 155° | 2.00 |
| 5 | H14-O1-O2-C3 122°; O1-O2-C3-C4 -180°; C4-C5-C6-C7 60° | 2.29 |